Tautomers (calculated, gas phase, 298.15 K, ±1.7 kJ/mol)

tautomer A: tautomer B; ΔH (A to B) (kJ/mol); ΔG (A to B) (kJ/mol); B at equilibrium (%)
- CC(=O)NCNCC(F)(F)F: CC(O)=NCNCC(F)(F)F; 50.7; 53.4; <1
- CC(=O)NCNCC(F)(F)F: C=C(O)NCNCC(F)(F)F; 105.0; 109.4; <1
- CC(=O)NCNCC=O: CC(O)=NCNC=CO; 84.7; 85.6; <1
- CC(=O)NCNCC=O: CC(O)=NCNCC=O; 62.0; 61.8; <1
- CC(=O)NCNCC=O: C=C(O)NCNC=CO; 131.5; 134.1; <1
- CC(=O)NCNCC=O: CC(=O)NCNC=CO; 30.1; 29.8; <1
- CC(=O)NCNCCN: CC(O)=NCNCCN; 48.2; 52.9; <1
- CC(=O)NCNCCN: C=C(O)NCNCCN; 103.1; 108.5; <1
- CC(=O)NCNCCO: CC(O)=NCNCCO; 51.5; 49.1; <1
- CC(=O)NCNCCO: C=C(O)NCNCCO; 102.3; 101.3; <1
- CC(=O)NCNCCl: CC(O)=NCNCCl; 59.6; 62.3; <1
- CC(=O)NCNCCl: C=C(O)NCNCCl; 112.7; 113.8; <1
- CC(=O)NCNCO: CC(O)=NCNCO; 58.1; 59.7; <1
- CC(=O)NCNCO: C=C(O)NCNCO; 114.3; 115.1; <1
- CC(=O)NCNCOC(C)=O: C=C(O)NCNCOC(=C)O; 224.2; 228.2; <1
- CC(=O)NCNCOC(C)=O: C=C(O)OCNCN=C(C)O; 162.8; 167.6; <1
- CC(=O)NCNCOC(C)=O: C=C(O)OCNCNC(C)=O; 109.5; 111.1; <1
- CC(=O)NCNCOC(C)=O: CC(=O)OCNCN=C(C)O; 56.9; 59.6; <1
- CC(=O)NCNC[N+](=O)[O-]: C=C(O)NCNC[N+](=O)[O-]; 112.1; 114.6; <1
- CC(=O)NCNC[N+](=O)[O-]: C=C(O)NCNC=[N+]([O-])O; 160.9; 162.6; <1
- CC(=O)NCNC[N+](=O)[O-]: CC(=O)NCNC=[N+]([O-])O; 52.9; 48.8; <1
- CC(=O)NCNC[N+](=O)[O-]: CC(O)=NCNC=[N+]([O-])O; 110.1; 109.9; <1